## Bond lengths and angles (calculated, gas phase, atoms numbered as in the SMILES, hydrogens last)

### CS(=O)(=O)/C=C/[C@H]1C[C@@H]1[SiH3]

| bond | length (Å) |
| --- | --- |
| C1-S2 | 1.767 |
| S2=O3 | 1.434 |
| S2=O4 | 1.433 |
| S2-C5 | 1.749 |
| C5=C6 | 1.334 |
| C6-C7 | 1.463 |
| C7-C8 | 1.504 |
| C8-C9 | 1.504 |
| C9-Si10 | 1.851 |
| C9-C7 | 1.526 |

| angle | value (degrees) |
| --- | --- |
| C1-S2-O3 | 107.8 |
| C1-S2-O4 | 107.5 |
| C1-S2-C5 | 103.5 |
| O3-S2-O4 | 120.4 |
| O3-S2-C5 | 108.5 |
| O4-S2-C5 | 107.9 |
| S2-C5-C6 | 120.0 |
| C5-C6-C7 | 124.7 |
| C6-C7-C8 | 118.2 |
| C6-C7-C9 | 117.6 |
| C8-C7-C9 | 59.5 |
| C7-C8-C9 | 61.0 |
| C8-C9-Si10 | 120.1 |
| C8-C9-C7 | 59.5 |

### CS(=O)(=O)/C=C\[C@H]1C[C@H]1[SiH3]

| bond | length (Å) |
| --- | --- |
| C1-S2 | 1.768 |
| S2=O3 | 1.435 |
| S2=O4 | 1.432 |
| S2-C5 | 1.757 |
| C5=C6 | 1.338 |
| C6-C7 | 1.468 |
| C7-C8 | 1.503 |
| C8-C9 | 1.505 |
| C9-Si10 | 1.854 |
| C9-C7 | 1.533 |

| angle | value (degrees) |
| --- | --- |
| C1-S2-O3 | 107.3 |
| C1-S2-O4 | 108.1 |
| C1-S2-C5 | 103.2 |
| O3-S2-O4 | 120.2 |
| O3-S2-C5 | 110.1 |
| O4-S2-C5 | 106.7 |
| S2-C5-C6 | 125.3 |
| C5-C6-C7 | 128.1 |
| C6-C7-C8 | 118.4 |
| C6-C7-C9 | 119.0 |
| C8-C7-C9 | 59.4 |
| C7-C8-C9 | 61.3 |
| C8-C9-Si10 | 121.8 |
| C8-C9-C7 | 59.3 |

### CS(=O)(=O)/C=C/[C@H]1C[C@H]1c1ccc(C#N)cc1

| bond | length (Å) |
| --- | --- |
| C1-S2 | 1.766 |
| S2=O3 | 1.434 |
| S2=O4 | 1.434 |
| S2-C5 | 1.750 |
| C5=C6 | 1.334 |
| C6-C7 | 1.465 |
| C7-C8 | 1.514 |
| C8-C9 | 1.492 |
| C9-C10 | 1.491 |
| C10:C11 | 1.394 |
| C11:C12 | 1.388 |
| C12:C13 | 1.395 |
| C13-C14 | 1.435 |
| C14#N15 | 1.158 |
| C13:C16 | 1.397 |
| C16:C17 | 1.386 |
| C9-C7 | 1.522 |
| C17:C10 | 1.397 |

| angle | value (degrees) |
| --- | --- |
| C1-S2-O3 | 107.9 |
| C1-S2-O4 | 107.5 |
| C1-S2-C5 | 103.8 |
| O3-S2-O4 | 120.4 |
| O3-S2-C5 | 108.5 |
| O4-S2-C5 | 107.5 |
| S2-C5-C6 | 120.0 |
| C5-C6-C7 | 123.9 |
| C6-C7-C8 | 118.8 |
| C6-C7-C9 | 119.1 |
| C8-C7-C9 | 58.9 |
| C7-C8-C9 | 60.8 |
| C8-C9-C10 | 121.1 |
| C8-C9-C7 | 60.3 |

### CS(=O)(=O)/C=C\[C@H]1C[C@H]1c1ccc(C#N)cc1

| bond | length (Å) |
| --- | --- |
| C1-S2 | 1.766 |
| S2=O3 | 1.433 |
| S2=O4 | 1.435 |
| S2-C5 | 1.754 |
| C5=C6 | 1.339 |
| C6-C7 | 1.465 |
| C7-C8 | 1.515 |
| C8-C9 | 1.490 |
| C9-C10 | 1.489 |
| C10:C11 | 1.394 |
| C11:C12 | 1.389 |
| C12:C13 | 1.394 |
| C13-C14 | 1.434 |
| C14#N15 | 1.158 |
| C13:C16 | 1.397 |
| C16:C17 | 1.385 |
| C9-C7 | 1.525 |
| C17:C10 | 1.398 |

| angle | value (degrees) |
| --- | --- |
| C1-S2-O3 | 107.8 |
| C1-S2-O4 | 107.6 |
| C1-S2-C5 | 103.3 |
| O3-S2-O4 | 120.0 |
| O3-S2-C5 | 106.7 |
| O4-S2-C5 | 110.2 |
| S2-C5-C6 | 126.6 |
| C5-C6-C7 | 129.2 |
| C6-C7-C8 | 117.5 |
| C6-C7-C9 | 117.9 |
| C8-C7-C9 | 58.7 |
| C7-C8-C9 | 61.0 |
| C8-C9-C10 | 121.6 |
| C8-C9-C7 | 60.3 |